Conformers (computed, gas phase, atoms numbered as in the SMILES, hydrogens last, machine-learned potential, ±0.4 kJ/mol):

c1ccc2cc(CON[C@@H]3NCN[C@H]4CCO[C@@H]34)ccc2c1

conformer: shape, ΔE (kJ/mol)
1: C5-C6-C7-O8 108°; C6-C7-O8-N9 175°; C7-O8-N9-C10 -121°; O8-N9-C10-N11 -157°; N9 on C10 equatorial; C15 on C14 axial; O17 on C18 equatorial, 0.0
2: C5-C6-C7-O8 -79°; C6-C7-O8-N9 -70°; C7-O8-N9-C10 134°; O8-N9-C10-N11 -84°, 1.5
3: C5-C6-C7-O8 111°; C6-C7-O8-N9 170°; C7-O8-N9-C10 -118°; O8-N9-C10-N11 -62°, 3.4
4: C5-C6-C7-O8 122°; C6-C7-O8-N9 169°; C7-O8-N9-C10 -112°; O8-N9-C10-N11 -62°, 3.7
5: C5-C6-C7-O8 -14°; C6-C7-O8-N9 79°; C7-O8-N9-C10 -162°; O8-N9-C10-N11 66°; N9 on C10 equatorial; C15 on C14 axial; O17 on C18 equatorial, 5.8

c1ccc2cc(CON[C@@H]3NCN[C@H]4CCO[C@H]34)ccc2c1

1: C5-C6-C7-O8 -62°; C6-C7-O8-N9 -66°; C7-O8-N9-C10 142°; O8-N9-C10-N11 -79°; N9 on C10 axial; C15 on C14 equatorial; O17 on C18 equatorial, 0.0
2: C5-C6-C7-O8 78°; C6-C7-O8-N9 66°; C7-O8-N9-C10 142°; O8-N9-C10-N11 -77°; N9 on C10 axial; C15 on C14 equatorial; O17 on C18 equatorial, 7.8
3: C5-C6-C7-O8 29°; C6-C7-O8-N9 69°; C7-O8-N9-C10 113°; O8-N9-C10-N11 -81°; N9 on C10 axial; C15 on C14 equatorial; O17 on C18 equatorial, 12.0
4: C5-C6-C7-O8 118°; C6-C7-O8-N9 -179°; C7-O8-N9-C10 115°; O8-N9-C10-N11 -79°; N9 on C10 axial; C15 on C14 equatorial; O17 on C18 equatorial, 13.0
5: C5-C6-C7-O8 122°; C6-C7-O8-N9 -169°; C7-O8-N9-C10 127°; O8-N9-C10-N11 66°; N9 on C10 axial; C15 on C14 equatorial; O17 on C18 equatorial, 24.1

CC(=O)O[C@@H]1CO[C@H](CN)C1

1: C1-C2-O4-C5 -178°; C2-O4-C5-C6 -77°; O7-C8-C9-N10 -61°; C8-C9-N10-H21 60°, 0.0
2: C1-C2-O4-C5 -179°; C2-O4-C5-C6 -79°; O7-C8-C9-N10 -58°; C8-C9-N10-H21 -62°, 0.5
3: C1-C2-O4-C5 179°; C2-O4-C5-C6 -79°; O7-C8-C9-N10 56°; C8-C9-N10-H21 -53°, 1.2
4: C1-C2-O4-C5 179°; C2-O4-C5-C6 -79°; O7-C8-C9-N10 173°; C8-C9-N10-H21 168°, 3.9
5: C1-C2-O4-C5 -180°; C2-O4-C5-C6 -171°; O7-C8-C9-N10 -58°; C8-C9-N10-H21 69°, 4.5

CC#CC[C@@H](Cl)OC

1: C3-C4-C5-Cl6 171°; C4-C5-O7-C8 169°, 0.0
2: C3-C4-C5-Cl6 64°; C4-C5-O7-C8 171°, 0.6
3: C3-C4-C5-Cl6 -64°; C4-C5-O7-C8 170°, 5.5
4: C3-C4-C5-Cl6 -180°; C4-C5-O7-C8 -50°, 5.7
5: C3-C4-C5-Cl6 69°; C4-C5-O7-C8 -56°, 9.4